Calculated torsional energies of O/C=C/Br (gas phase, the rest relaxed at each angle, atoms numbered as in the SMILES, hydrogens last, from a machine-learned potential, ±0.4 kJ/mol)

{"h5_o1_c2_c3_angle_degrees": 0, "torsional_energy_kj_per_mol": 0}
{"h5_o1_c2_c3_angle_degrees": 60, "torsional_energy_kj_per_mol": 13}
{"h5_o1_c2_c3_angle_degrees": 120, "torsional_energy_kj_per_mol": 11}
{"h5_o1_c2_c3_angle_degrees": 180, "torsional_energy_kj_per_mol": 4}
{"h5_o1_c2_c3_angle_degrees": 240, "torsional_energy_kj_per_mol": 11}
{"h5_o1_c2_c3_angle_degrees": 300, "torsional_energy_kj_per_mol": 13}